Enthalpies of homolysis of C=CC(SC=CN(C)C)C(=O)OC, calculated (gas phase, 298.15 K, some bonds left out, machine-learned potential, ±0.6 kcal/mol)

| bond | radicals formed | enthalpy of homolysis (kcal/mol) |
| --- | --- | --- |
| C-C | vinyl radical ([CH]=C) + COC(=O)[CH]SC=CN(C)C | 86.2 |
| C-S | C=C[CH]C(=O)OC + CN(C)C=C[S] | 39.8 |
| C-S | C=CC([S])C(=O)OC + [CH]=CN(C)C | 89.7 |
| C-N | [CH]=CSC(C=C)C(=O)OC + C[N]C | 97.4 |
| C-N | C=CC(SC=C[N]C)C(=O)OC + methyl radical ([CH3]) | 65.3 |
| C-C | C=C[CH]SC=CN(C)C + CO[C]=O | 73.9 |
| C-O | C=CC([C]=O)SC=CN(C)C + methoxy radical (C[O]) | 99.2 |
| C-H | [CH]=CC(SC=CN(C)C)C(=O)OC + hydrogen atom ([H]) | 111.2 |
| C-H | C=[C]C(SC=CN(C)C)C(=O)OC + hydrogen atom ([H]) | 110.6 |
| C-H | C=C[C](SC=CN(C)C)C(=O)OC + hydrogen atom ([H]) | 79.6 |
| C-H | C=CC(S[C]=CN(C)C)C(=O)OC + hydrogen atom ([H]) | 103.7 |
| C-H | C=CC(SC=[C]N(C)C)C(=O)OC + hydrogen atom ([H]) | 105.8 |
| C-H | [CH2]N(C)C=CSC(C=C)C(=O)OC + hydrogen atom ([H]) | 91.0 |
| C-H | [CH2]OC(=O)C(C=C)SC=CN(C)C + hydrogen atom ([H]) | 99.3 |